Conformers, calculated (gas phase, atoms numbered as in the SMILES, hydrogens last, ±0.1 kcal/mol)

**C#Cc1cc2n[nH]nc2c2cc(C/C=N/O)cc(C(F)F)c12**

{"conformer": "1", "shape": "C11-C12-C13-C14 -116°; C12-C13-C14-N15 -114°; C14-N15-O16-H30 -179°; C17-C18-C19-F20 104°", "delta_e_kcal_per_mol": 0.00}
{"conformer": "2", "shape": "C11-C12-C13-C14 46°; C12-C13-C14-N15 -114°; C14-N15-O16-H30 -180°; C17-C18-C19-F20 14°", "delta_e_kcal_per_mol": 0.24}
{"conformer": "3", "shape": "C11-C12-C13-C14 78°; C12-C13-C14-N15 -119°; C14-N15-O16-H30 180°; C17-C18-C19-F20 14°", "delta_e_kcal_per_mol": 0.36}
{"conformer": "4", "shape": "C11-C12-C13-C14 -89°; C12-C13-C14-N15 119°; C14-N15-O16-H30 -180°; C17-C18-C19-F20 104°", "delta_e_kcal_per_mol": 0.42}

**C#Cc1cc2n[nH]nc2c2cc(C/C=N\O)cc(C(F)F)c12**

{"conformer": "1", "shape": "C11-C12-C13-C14 -123°; C12-C13-C14-N15 -99°; C14-N15-O16-H30 -179°; C17-C18-C19-F20 15°", "delta_e_kcal_per_mol": 0.00}
{"conformer": "2", "shape": "C11-C12-C13-C14 110°; C12-C13-C14-N15 98°; C14-N15-O16-H30 179°; C17-C18-C19-F20 -13°", "delta_e_kcal_per_mol": 0.01}
{"conformer": "3", "shape": "C11-C12-C13-C14 110°; C12-C13-C14-N15 176°; C14-N15-O16-H30 -179°; C17-C18-C19-F20 100°", "delta_e_kcal_per_mol": 0.13}
{"conformer": "4", "shape": "C11-C12-C13-C14 47°; C12-C13-C14-N15 -97°; C14-N15-O16-H30 -179°; C17-C18-C19-F20 -14°", "delta_e_kcal_per_mol": 0.25}

**CC#C[C@@H]1COC(=O)[C@@H]1N**

{"conformer": "1", "shape": "C7-C9-N10-H18 50°", "delta_e_kcal_per_mol": 0.00}
{"conformer": "2", "shape": "C7-C9-N10-H18 66°", "delta_e_kcal_per_mol": 0.58}
{"conformer": "3", "shape": "C7-C9-N10-H18 143°", "delta_e_kcal_per_mol": 2.22}
{"conformer": "4", "shape": "C7-C9-N10-H18 -64°", "delta_e_kcal_per_mol": 2.79}
{"conformer": "5", "shape": "C7-C9-N10-H18 -172°", "delta_e_kcal_per_mol": 3.31}